Calculated proton affinities (gas phase, 298.15 K, ±0.02 eV)

**CC(=O)OCCC(C)C(C)C**

| ion formed | atom | proton affinity (eV) |
| --- | --- | --- |
| CC(=[OH+])OCCC(C)C(C)C | O | 8.719 |
| CC(=O)[OH+]CCC(C)C(C)C | O | 8.005 |

**C#CCCC(C)SC**

| ion formed | atom | proton affinity (eV) |
| --- | --- | --- |
| C#CCCC(C)[SH+]C | S | 9.008 |

**CN(C)c1cc(N)cc(C#N)c1**

| ion formed | atom | proton affinity (eV) |
| --- | --- | --- |
| C[NH+](C)c1cc(N)cc(C#N)c1 | N | 9.508 |
| CN(C)c1cc([NH3+])cc(C#N)c1 | N | 9.019 |
| CN(C)c1cc(N)cc(C#[NH+])c1 | N | 8.815 |

**C#CCCC(CN)CCO**

| ion formed | atom | proton affinity (eV) |
| --- | --- | --- |
| C#CCCC(C[NH3+])CCO | N | 10.267 |

**COC(N)OB(OCOc1ccnnn1)c1cccc(Br)n1**

| ion formed | atom | proton affinity (eV) |
| --- | --- | --- |
| COC(N)OB(OCOc1ccnn[nH+]1)c1cccc(Br)n1 | N | 9.903 |
| COC(N)OB(OCOc1ccn[nH+]n1)c1cccc(Br)n1 | N | 9.555 |
| COC(N)OB(OCOc1cc[nH+]nn1)c1cccc(Br)n1 | N | 9.536 |

**C=C(C)CC(=O)N=CS(C)(=O)=O**

| ion formed | atom | proton affinity (eV) |
| --- | --- | --- |
| C=C(C)CC(=[OH+])N=CS(C)(=O)=O | O | 8.864 |
| C=C(C)CC(=O)[NH+]=CS(C)(=O)=O | N | 8.845 |
| C=C(C)CC(=O)N=CS(C)(=O)=[OH+] | O | 8.207 |

**O=C(O)C=CC(F)F**

| ion formed | atom | proton affinity (eV) |
| --- | --- | --- |
| OC(=[OH+])C=CC(F)F | O | 8.157 |

**NC(=O)C1CC(=O)N(CO)C1**

| ion formed | atom | proton affinity (eV) |
| --- | --- | --- |
| NC(=O)C1CC(=[OH+])N(CO)C1 | O | 9.424 |
| NC(=[OH+])C1CC(=O)N(CO)C1 | O | 9.330 |

**CC(=O)c1cnc(C(=O)O)cn1**

| ion formed | atom | proton affinity (eV) |
| --- | --- | --- |
| CC(=O)c1c[nH+]c(C(=O)O)cn1 | N | 8.978 |
| CC(=O)c1cnc(C(=O)O)c[nH+]1 | N | 8.931 |
| CC(=[OH+])c1cnc(C(=O)O)cn1 | O | 8.521 |
| CC(=O)c1cnc(C(O)=[OH+])cn1 | O | 8.421 |

**O=C1C=C(CCO)C(=O)O1**

| ion formed | atom | proton affinity (eV) |
| --- | --- | --- |
| O=C1C=C(CCO)C(=[OH+])O1 | O | 8.675 |
| O=C1OC(=[OH+])C=C1CCO | O | 8.289 |

**C#CCC(C)C(=O)O**

| ion formed | atom | proton affinity (eV) |
| --- | --- | --- |
| C#CCC(C)C(O)=[OH+] | O | 8.641 |